Acidities, computed (gas phase, 298.15 K, machine-learned potential, ±2 kJ/mol)

C#CCC(=O)CC(=O)OC

ion formed: atom, deprotonation enthalpy (kJ/mol)
C#CCC(=O)[CH-]C(=O)OC: C, 1418
C#C[CH-]C(=O)CC(=O)OC: C, 1445
[C-]#CCC(=O)CC(=O)OC: C, 1540

CC(O)C(O)c1ccc(C#N)cc1

CC(O)C([O-])c1ccc(C#N)cc1: O, 1452
CC([O-])C(O)c1ccc(C#N)cc1: O, 1460

C=CC(F)OC=CS(C)(=O)=O

C=CC(F)OC=CS([CH2-])(=O)=O: C, 1522

CSC1CCCCC1C#N

CSC1CCCC[C-]1C#N: C, 1520

CC(=O)Oc1cscc1C(N)=O

CC(=O)Oc1cscc1C([NH-])=O: N, 1466
[CH2-]C(=O)Oc1cscc1C(N)=O: C, 1468

COC(=O)C=CCS

COC(=O)C=CC[S-]: S, 1443

C=CCOCC=O

C=CCO[CH-]C=O: C, 1505

C=CCNc1cccc(O)c1

C=CCNc1cccc([O-])c1: O, 1464
C=CC[N-]c1cccc(O)c1: N, 1513

NC(=O)CN=CCS

NC(=O)CN=CC[S-]: S, 1406
NC(=O)[CH-]N=CCS: C, 1479
[NH-]C(=O)CN=CCS: N, 1497